## Reaction enthalpies from bond strengths (computed, isolated molecules, 298.15 K, bond dissociation enthalpies in kJ/mol, ±3 kJ/mol)

C=CC=CC=Cc1ccc(C(F)(F)F)cc1 + CCl -> CC=Cc1ccc(C(F)(F)F)cc1 + C=CC=CCl; broken C-C in C=CC=CC=Cc1ccc(C(F)(F)F)cc1 498.7, C-Cl in CCl 349.7; formed C-C in CC=Cc1ccc(C(F)(F)F)cc1 426.2, C-Cl in C=CC=CCl 401.2; ΔH 848.4 - 827.4 = 21.0 kJ/mol